**Bonds broken and formed, calculated (isolated molecules, 298.15 K, bond dissociation enthalpies in kJ/mol, ±2 kJ/mol)**

CC(C)(C)[SiH2]Cc1ccc(F)cc1 + N (ammonia) -> CN (methylamine) + CC(C)[SiH2]Cc1ccc(F)cc1
Broken: C-C in CC(C)(C)[SiH2]Cc1ccc(F)cc1 344.4, N-H in N (ammonia) 448.6
Formed: C-N in CN (methylamine) 352.4, C-H in CC(C)[SiH2]Cc1ccc(F)cc1 389.2
ΔH = 793.0 - 741.6 = 51.4 kJ/mol

CC(C)C[SiH3] + Cl (hydrogen chloride) -> [SiH3]CCl + CCC (propane)
Broken: C-C in CC(C)C[SiH3] 353.8, Cl-H in Cl (hydrogen chloride) 431.1
Formed: C-Cl in [SiH3]CCl 334.8, C-H in CCC (propane) 411.8
ΔH = 784.9 - 746.6 = 38.3 kJ/mol